# Geometry (calculated, gas phase, Å, at the energy minimum)

63
C19H39N3SSi
C 1.331 2.888 -2.730
H 1.808 -3.464 0.262
C -1.083 -2.285 1.346
C -2.138 1.208 -1.346
H 4.485 -0.957 2.254
H -3.210 4.789 -0.826
N -2.929 3.035 0.298
H 0.750 0.626 2.503
C -0.021 -1.356 0.736
C -1.135 2.321 -1.641
N 1.053 -0.298 2.784
H -1.197 0.405 1.169
C -1.497 -0.100 -0.910
C 0.268 -4.487 1.396
H -0.901 -0.500 -1.736
H -3.504 0.026 -2.606
H 2.394 -4.450 1.579
H 1.101 3.946 -2.614
H 0.334 -0.673 3.397
H -1.340 4.249 -2.314
H 0.104 -4.730 2.450
H 2.959 1.657 1.962
H 0.307 -1.828 -0.196
H -1.659 4.640 0.010
C 1.674 -2.532 2.226
H 0.192 0.700 0.142
C -0.619 -0.006 0.334
H 0.339 -5.441 0.868
H 3.615 1.862 0.338
H -3.017 1.543 -3.387
H -1.845 -4.291 1.143
C 1.605 -3.750 1.298
H 2.004 2.772 -3.576
H -1.053 -2.241 2.440
H -2.266 2.853 1.038
H -3.499 1.056 0.387
H 2.676 -2.423 2.639
C -2.413 4.090 -0.567
C -3.237 1.068 -2.434
S -0.149 1.928 -3.105
Si 2.695 -0.409 0.621
C 2.781 1.445 0.907
H 1.030 -2.732 3.090
H 1.820 2.513 -1.833
H 5.147 -0.619 0.654
H -0.421 2.400 -0.808
C 4.332 -1.115 1.185
N -1.887 3.554 -1.826
C -0.949 -3.731 0.868
C -3.226 1.787 -0.377
C -4.242 1.828 -1.535
H -2.302 -0.818 -0.735
C 2.520 -0.725 -1.218
H -0.918 -3.717 -0.226
H -4.430 2.839 -1.884
H 1.625 -0.269 -1.645
H 4.408 -2.185 0.986
H -2.076 -1.928 1.066
H 3.383 -0.304 -1.740
H 2.493 -1.792 -1.447
H 1.880 1.980 0.604
C 1.243 -1.185 1.621
H -5.191 1.333 -1.339

Structure: CS[C@H]1NCN[C@H]2CC[C@]21CC[C@@H]1CCCCC[C@@]1(N)[Si](C)(C)C

22
C8H10N2O2
N 0.103 0.960 -0.817
O -2.176 0.833 -1.015
H 1.603 1.241 0.620
H 0.083 -0.127 2.079
H 1.138 -1.620 -0.348
C -0.161 -3.264 2.631
H 2.145 -1.082 0.992
H -0.609 3.337 -2.932
N -0.756 2.521 -2.370
H 2.133 0.560 -0.900
H -1.668 2.139 -2.170
H -1.391 -1.607 -0.134
C 1.345 0.517 -0.156
C -1.135 0.439 -0.511
C 0.012 -0.935 1.345
C 1.233 -0.868 0.438
C -0.083 -2.203 2.064
C -1.216 -0.714 0.469
C 0.314 2.075 -1.691
O 1.430 2.543 -1.789
H -2.116 -0.551 1.056
H -0.228 -4.194 3.139

Structure: C#C[C@H]1CCN(C(N)=O)C(=O)C1

13
C3H3BClNO3S
H -3.292 0.642 0.351
N 2.776 -0.499 -0.324
C 0.330 -0.309 0.044
B -1.513 1.243 -0.137
H -1.178 3.047 -0.772
O -0.707 2.233 -0.588
O -0.970 0.012 0.166
C 2.223 -1.602 0.130
H 2.833 -2.476 0.307
C 0.830 -1.547 0.357
S 1.634 0.676 -0.503
O -2.845 1.426 0.027
Cl -0.121 -2.845 0.943

Structure: OB(O)Oc1sncc1Cl